Computed electron affinities of radicals (isolated molecules, 298.15 K, from a machine-learned potential, ±0.5 kcal/mol):

radical: anion; electron affinity (kcal/mol)
c1ccc(CCC2CCC[N]C2)cc1: c1ccc(CCC2CCC[N-]C2)cc1; 20.0
CCC1[CH]C(=O)N(OC)CC1: CCC1[CH-]C(=O)N(OC)CC1; 38.8
CC([S])Cc1ccccc1: CC([S-])Cc1ccccc1; 51.5
CCC[N]C(=O)c1ccccc1: CCC[N-]C(=O)c1ccccc1; 67.1